**Bond strengths (computed, gas phase, 298.15 K, ±0.5 kcal/mol)**

N#CCNc1cccc(O)c1:

bond,radicals formed,bond dissociation enthalpy (kcal/mol)
C-C,[C]#N + [CH2]Nc1cccc(O)c1,108.5
C-N,[CH2]C#N + [NH]c1cccc(O)c1,63.3
C-N,N#CC[NH] + Oc1c[c]ccc1,101.6
C-O,N#CCNc1c[c]ccc1 + [OH] (hydroxyl radical),111.8
C-H,N#C[CH]Nc1cccc(O)c1 + [H] (hydrogen atom),81.5
N-H,N#CC[N]c1cccc(O)c1 + [H] (hydrogen atom),88.7
C-H,N#CCNc1[c]ccc(O)c1 + [H] (hydrogen atom),113.4
C-H,N#CCNc1c[c]cc(O)c1 + [H] (hydrogen atom),112.8
C-H,N#CCNc1cc[c]c(O)c1 + [H] (hydrogen atom),114.4
O-H,N#CCNc1cccc([O])c1 + [H] (hydrogen atom),87.5
C-H,N#CCNc1[c]c(O)ccc1 + [H] (hydrogen atom),113.6

O=C(OC[SiH3])OCCCO:

bond,radicals formed,bond dissociation enthalpy (kcal/mol)
C-O,O=[C]OCCCO + [O]C[SiH3],95.5
C-O,[O]C(=O)OCCCO + [CH2][SiH3],83.4
C-Si,[CH2]OC(=O)OCCCO + [SiH3],81.7
C-O,O=[C]OC[SiH3] + [O]CCCO,104.4
C-O,[O]C(=O)OC[SiH3] + [CH2]CCO,93.0
C-C,[CH2]OC(=O)OC[SiH3] + [CH2]CO,93.2
C-C,[CH2]COC(=O)OC[SiH3] + [CH2]O,90.4
C-O,[CH2]CCOC(=O)OC[SiH3] + [OH] (hydroxyl radical),97.0
C-H,O=C(O[CH][SiH3])OCCCO + [H] (hydrogen atom),93.7
Si-H,O=C(OC[SiH2])OCCCO + [H] (hydrogen atom),92.9
C-H,O=C(O[CH]CCO)OC[SiH3] + [H] (hydrogen atom),101.2
C-H,O=C(OC[SiH3])OC[CH]CO + [H] (hydrogen atom),101.6
C-H,O=C(OC[SiH3])OCC[CH]O + [H] (hydrogen atom),95.8
O-H,[O]CCCOC(=O)OC[SiH3] + [H] (hydrogen atom),107.3

C#CNNc1nc[nH]n1:

bond,radicals formed,bond dissociation enthalpy (kcal/mol)
C-N,[C]#C + [NH]Nc1nc[nH]n1,95.1
N-N,C#C[NH] + [NH]c1nc[nH]n1,37.9
C-N,C#CN[NH] + [c]1nc[nH]n1,90.3
C-H,[C]#CNNc1nc[nH]n1 + [H] (hydrogen atom),115.6
N-H,C#C[N]Nc1nc[nH]n1 + [H] (hydrogen atom),73.9
N-H,C#CN[N]c1nc[nH]n1 + [H] (hydrogen atom),75.1
C-H,C#CNNc1n[c][nH]n1 + [H] (hydrogen atom),118.4
N-H,C#CNNC1=N[N]C=N1 + [H] (hydrogen atom),93.8

OCCc1cc(C2CC2)on1:

bond,radicals formed,bond dissociation enthalpy (kcal/mol)
C-O,[OH] (hydroxyl radical) + [CH2]Cc1cc(C2CC2)on1,95.7
C-C,[CH2]O + [CH2]c1cc(C2CC2)on1,79.1
C-C,[CH2]CO + [c]1cc(C2CC2)on1,110.1
C-C,OCCc1c[c]on1 + [CH]1CC1,121.0
O-H,[O]CCc1cc(C2CC2)on1 + [H] (hydrogen atom),105.8
C-H,O[CH]Cc1cc(C2CC2)on1 + [H] (hydrogen atom),95.0
C-H,OC[CH]c1cc(C2CC2)on1 + [H] (hydrogen atom),92.3
C-H,OCCc1[c]c(C2CC2)on1 + [H] (hydrogen atom),120.5
C-H,OCCc1cc([C]2CC2)on1 + [H] (hydrogen atom),98.4
C-H,OCCc1cc(C2[CH]C2)on1 + [H] (hydrogen atom),108.8